# Computed geometry of CP(C)c1cc(/C=N\O)ccn1, C8H11N2OP (isolated molecules, Å, at the energy minimum)

23
CP(C)c1cc(/C=N\O)ccn1 C8H11N2OP
H 2.90 -1.24 2.98
C 2.44 -1.03 2.01
C -0.43 -1.33 -1.21
H -1.23 -0.32 -2.92
C -1.02 2.34 -1.95
C -0.67 1.05 -1.35
N 0.09 -1.29 0.02
O -1.68 1.57 -3.94
C -0.13 1.09 -0.06
H 0.01 2.04 0.45
H 2.18 -1.96 1.51
H -1.12 -0.85 3.23
C 0.24 -0.08 0.59
H -0.16 -2.16 2.50
H -2.01 1.99 -4.74
H 3.16 -0.48 1.41
H -0.54 -2.31 -1.65
H -0.87 3.21 -1.32
P 0.95 0.01 2.29
H 0.29 -1.47 4.08
N -1.48 2.66 -3.10
C -0.11 -1.25 3.10
C -0.82 -0.20 -1.93

Rotational constants (GHz): 2.174, 0.384, 0.356